Bonds broken and formed (calculated, gas phase, 298.15 K, bond dissociation enthalpies in kJ/mol, from a machine-learned potential, ±3 kJ/mol):

CC(=O)Nc1cccc(CC(=O)O)c1 + chloromethane, CCl -> acetic acid, CC(=O)O + CC(=O)Nc1cccc(CCl)c1
Broken: C-C in CC(=O)Nc1cccc(CC(=O)O)c1 334, C-Cl in chloromethane, CCl 350
Formed: C-C in acetic acid, CC(=O)O 392, C-Cl in CC(=O)Nc1cccc(CCl)c1 300
ΔH = 684 - 692 = -8 kJ/mol